Calculated conformers of CN(C)N1C[C@H](C(F)(F)F)CC1=O (isolated molecules, atoms numbered as in the SMILES, hydrogens last, machine-learned potential, ±0.4 kJ/mol)

| conformer | shape | ΔE (kJ/mol) |
| --- | --- | --- |
| 1 | C1-N2-N4-C5 -126°; C5-C6-C7-F8 -62° | 0.0 |
| 2 | C1-N2-N4-C5 -116°; C5-C6-C7-F8 -178° | 1.1 |
| 3 | C1-N2-N4-C5 -65°; C5-C6-C7-F8 179° | 11.8 |
| 4 | C1-N2-N4-C5 68°; C5-C6-C7-F8 -178° | 14.1 |